# Conformers (calculated, isolated molecules, atoms numbered as in the SMILES, hydrogens last, machine-learned potential, ±0.004 eV)

## CC[C@H]1C=C[C@@H](OC(F)(F)F)C=C1

conformer  shape                                                  energy above the lowest (eV)
1          C1-C2-C3-C4 -63°; C5-C6-O7-C8 -119°; C6-O7-C8-F9 -60°  0.000
2          C1-C2-C3-C4 171°; C5-C6-O7-C8 -120°; C6-O7-C8-F9 -59°  0.023
3          C1-C2-C3-C4 -63°; C5-C6-O7-C8 64°; C6-O7-C8-F9 61°     0.077
4          C1-C2-C3-C4 173°; C5-C6-O7-C8 80°; C6-O7-C8-F9 -47°    0.097

## CC[C@H]1C=C[C@H](OC(F)(F)F)C=C1

conformer  shape                                                 energy above the lowest (eV)
1          C1-C2-C3-C4 -63°; C5-C6-O7-C8 119°; C6-O7-C8-F9 180°  0.000
2          C1-C2-C3-C4 63°; C5-C6-O7-C8 120°; C6-O7-C8-F9 60°    0.017
3          C1-C2-C3-C4 -64°; C5-C6-O7-C8 -49°; C6-O7-C8-F9 -45°  0.085
4          C1-C2-C3-C4 63°; C5-C6-O7-C8 -80°; C6-O7-C8-F9 165°   0.103

## CC[C@H]1C=C[C@@H](OC)C=C1

conformer  shape                                energy above the lowest (eV)
1          C1-C2-C3-C4 -63°; C5-C6-O7-C8 63°    0.000
2          C1-C2-C3-C4 172°; C5-C6-O7-C8 63°    0.028
3          C1-C2-C3-C4 -63°; C5-C6-O7-C8 -161°  0.059
4          C1-C2-C3-C4 63°; C5-C6-O7-C8 -76°    0.082
5          C1-C2-C3-C4 64°; C5-C6-O7-C8 -161°   0.082

## CC[C@H]1C=C[C@H](OC)C=C1

conformer  shape                               energy above the lowest (eV)
1          C1-C2-C3-C4 -63°; C5-C6-O7-C8 -63°  0.000
2          C1-C2-C3-C4 64°; C5-C6-O7-C8 -64°   0.018
3          C1-C2-C3-C4 -63°; C5-C6-O7-C8 159°  0.050
4          C1-C2-C3-C4 173°; C5-C6-O7-C8 77°   0.068